**Computed electron affinities of radicals (isolated molecules, 298.15 K, ±0.019 eV)**

| radical | anion | electron affinity (eV) |
| --- | --- | --- |
| COC[CH]C(=O)S | COC[CH-]C(=O)S | 2.407 |
| COCCC(=O)[S] | COCCC(=O)[S-] | 2.974 |